# Computed reaction thermochemistry (gas phase, 298.15 K, machine-learned potential, ±3 kJ/mol)

reaction: reaction enthalpy (kJ/mol) | ΔG (kJ/mol)
CC(C)C1NC1C(F)F + chlorine, ClCl -> CC(C)C1(Cl)NC1C(F)F + hydrogen chloride, Cl: -125.4 | -122.1
CC(C)C1NC1C(F)F + methane, C -> ethane, CC + CCC1NC1C(F)F: 18.6 | 13.5
CC(C)C1NC1C(F)F + chlorine, ClCl -> CC(C)C1NC1C(F)(F)Cl + hydrogen chloride, Cl: -126.9 | -123.1